**Calculated enthalpies of isomers (isolated molecules, 298.15 K, ±0.9 kJ/mol)**

C7H11N3O5:

isomer,ΔH relative to the lowest isomer listed (kJ/mol)
CC(=O)N[C@@H]1N[C@@H]2CO[C@]2([N+](=O)[O-])CO1,1.4
CC(=O)N[C@@H]1N[C@H]2CO[C@]2([N+](=O)[O-])CO1,86.1
CC(=O)N[C@@H]1N[C@@H]2CO[C@@]2([N+](=O)[O-])CO1,72.2
CC(=O)N[C@@H]1N[C@H]2CO[C@@]2([N+](=O)[O-])CO1,0.0

C6H9NO2:

isomer,ΔH relative to the lowest isomer listed (kJ/mol)
C=C(/C=C/N)C(=O)OC,0.4
C=C(/C=C\N)C(=O)OC,0.0

C12H22:

isomer,ΔH relative to the lowest isomer listed (kJ/mol)
CC(C)[C@@H]1CCC[C@@H](C2CC2)C1,5.8
CC(C)[C@@H]1CCC[C@H](C2CC2)C1,0.0